Conformers (computed, gas phase, atoms numbered as in the SMILES, hydrogens last, ±0.4 kJ/mol):

**O=C(Cc1ccc([N+](=O)[O-])cc1)[C@@H](O)C1CC1**

{"conformer": "1", "shape": "O1-C2-C3-C4 105°; C2-C3-C4-C5 123°; C6-C7-N8-O9 179°; O1-C2-C13-O14 -5°; C2-C13-O14-H25 3°; hydrogen bond O14-H···O1 1.99 Å", "energy_above_the_lowest_kj_per_mol": 0.00}
{"conformer": "2", "shape": "O1-C2-C3-C4 120°; C2-C3-C4-C5 118°; C6-C7-N8-O9 0°; O1-C2-C13-O14 -1°; C2-C13-O14-H25 -1°; hydrogen bond O14-H···O1 1.97 Å", "energy_above_the_lowest_kj_per_mol": 0.08}
{"conformer": "3", "shape": "O1-C2-C3-C4 94°; C2-C3-C4-C5 118°; C6-C7-N8-O9 179°; O1-C2-C13-O14 -5°; C2-C13-O14-H25 2°; hydrogen bond O14-H···O1 2.00 Å", "energy_above_the_lowest_kj_per_mol": 0.26}
{"conformer": "4", "shape": "O1-C2-C3-C4 11°; C2-C3-C4-C5 83°; C6-C7-N8-O9 -1°; O1-C2-C13-O14 0°; C2-C13-O14-H25 -2°; hydrogen bond O14-H···O1 1.98 Å", "energy_above_the_lowest_kj_per_mol": 1.22}
{"conformer": "5", "shape": "O1-C2-C3-C4 16°; C2-C3-C4-C5 -77°; C6-C7-N8-O9 -1°; O1-C2-C13-O14 -1°; C2-C13-O14-H25 -1°; hydrogen bond O14-H···O1 2.00 Å", "energy_above_the_lowest_kj_per_mol": 2.32}

**O=C(Cc1ccc([N+](=O)[O-])cc1)[C@@H](O)CF**

{"conformer": "1", "shape": "O1-C2-C3-C4 111°; C2-C3-C4-C5 109°; C6-C7-N8-O9 1°; O1-C2-C13-O14 -4°; C2-C13-O14-H24 2°; hydrogen bond O14-H···O1 1.97 Å", "energy_above_the_lowest_kj_per_mol": 0.00}
{"conformer": "2", "shape": "O1-C2-C3-C4 106°; C2-C3-C4-C5 -73°; C6-C7-N8-O9 2°; O1-C2-C13-O14 -4°; C2-C13-O14-H24 2°; hydrogen bond O14-H···O1 1.98 Å", "energy_above_the_lowest_kj_per_mol": 0.05}
{"conformer": "3", "shape": "O1-C2-C3-C4 -24°; C2-C3-C4-C5 -111°; C6-C7-N8-O9 -179°; O1-C2-C13-O14 -14°; C2-C13-O14-H24 12°; hydrogen bond O14-H···O1 2.00 Å", "energy_above_the_lowest_kj_per_mol": 3.18}
{"conformer": "4", "shape": "O1-C2-C3-C4 -35°; C2-C3-C4-C5 82°; C6-C7-N8-O9 1°; O1-C2-C13-O14 -12°; C2-C13-O14-H24 10°; hydrogen bond O14-H···O1 2.00 Å", "energy_above_the_lowest_kj_per_mol": 3.30}
{"conformer": "5", "shape": "O1-C2-C3-C4 121°; C2-C3-C4-C5 119°; C6-C7-N8-O9 -1°; O1-C2-C13-O14 3°; C2-C13-O14-H24 0°; hydrogen bond O14-H···O1 1.99 Å", "energy_above_the_lowest_kj_per_mol": 3.50}

**O=C(Cc1ccccc1)[C@@H](O)C(F)F**

{"conformer": "1", "shape": "O1-C2-C3-C4 110°; C2-C3-C4-C5 107°; O1-C2-C10-O11 -3°; C2-C10-O11-H23 6°; C2-C10-C12-F13 75°; hydrogen bond O11-H···O1 1.96 Å", "energy_above_the_lowest_kj_per_mol": 0.00}
{"conformer": "2", "shape": "O1-C2-C3-C4 19°; C2-C3-C4-C5 -78°; O1-C2-C10-O11 0°; C2-C10-O11-H23 2°; C2-C10-C12-F13 -44°; hydrogen bond O11-H···O1 1.96 Å", "energy_above_the_lowest_kj_per_mol": 5.83}
{"conformer": "3", "shape": "O1-C2-C3-C4 118°; C2-C3-C4-C5 109°; O1-C2-C10-O11 -10°; C2-C10-O11-H23 8°; C2-C10-C12-F13 177°; hydrogen bond O11-H···O1 1.96 Å", "energy_above_the_lowest_kj_per_mol": 6.10}
{"conformer": "4", "shape": "O1-C2-C3-C4 104°; C2-C3-C4-C5 118°; O1-C2-C10-O11 -176°; C2-C10-O11-H23 74°; C2-C10-C12-F13 -75°", "energy_above_the_lowest_kj_per_mol": 10.46}

**O=C(Cc1ccccc1)C(O)O**

{"conformer": "1", "shape": "O1-C2-C3-C4 -121°; C2-C3-C4-C5 73°; O1-C2-C10-O11 3°; C2-C10-O11-H21 -17°; C2-C10-O12-H22 172°; hydrogen bond O11-H···O1 2.04 Å", "energy_above_the_lowest_kj_per_mol": 0.00}
{"conformer": "2", "shape": "O1-C2-C3-C4 107°; C2-C3-C4-C5 108°; O1-C2-C10-O11 115°; C2-C10-O11-H21 -82°; C2-C10-O12-H22 8°; hydrogen bond O12-H···O1 1.99 Å", "energy_above_the_lowest_kj_per_mol": 2.26}
{"conformer": "3", "shape": "O1-C2-C3-C4 79°; C2-C3-C4-C5 107°; O1-C2-C10-O11 -5°; C2-C10-O11-H21 1°; C2-C10-O12-H22 71°; hydrogen bond O11-H···O1 1.99 Å", "energy_above_the_lowest_kj_per_mol": 4.69}
{"conformer": "4", "shape": "O1-C2-C3-C4 12°; C2-C3-C4-C5 -83°; O1-C2-C10-O11 9°; C2-C10-O11-H21 -9°; C2-C10-O12-H22 84°; hydrogen bond O11-H···O1 1.98 Å", "energy_above_the_lowest_kj_per_mol": 6.69}

**O=C(Cc1ccccc1)[C@@H](O)OC(F)(F)F**

{"conformer": "1", "shape": "O1-C2-C3-C4 107°; C2-C3-C4-C5 109°; O1-C2-C10-O11 -11°; C2-C10-O11-H25 20°; C2-C10-O12-C13 146°; hydrogen bond O11-H···O1 2.05 Å", "energy_above_the_lowest_kj_per_mol": 0.00}
{"conformer": "2", "shape": "O1-C2-C3-C4 112°; C2-C3-C4-C5 114°; O1-C2-C10-O11 -8°; C2-C10-O11-H25 18°; C2-C10-O12-C13 148°; hydrogen bond O11-H···O1 2.04 Å", "energy_above_the_lowest_kj_per_mol": 0.13}
{"conformer": "3", "shape": "O1-C2-C3-C4 117°; C2-C3-C4-C5 113°; O1-C2-C10-O11 -8°; C2-C10-O11-H25 18°; C2-C10-O12-C13 152°; hydrogen bond O11-H···O1 2.03 Å", "energy_above_the_lowest_kj_per_mol": 0.39}
{"conformer": "4", "shape": "O1-C2-C3-C4 132°; C2-C3-C4-C5 107°; O1-C2-C10-O11 -3°; C2-C10-O11-H25 16°; C2-C10-O12-C13 163°; hydrogen bond O11-H···O1 2.02 Å", "energy_above_the_lowest_kj_per_mol": 1.30}
{"conformer": "5", "shape": "O1-C2-C3-C4 28°; C2-C3-C4-C5 109°; O1-C2-C10-O11 -2°; C2-C10-O11-H25 14°; C2-C10-O12-C13 146°; hydrogen bond O11-H···O1 2.03 Å", "energy_above_the_lowest_kj_per_mol": 7.30}

**O=C(Cc1ccccc1)[C@@H](O)S**

{"conformer": "1", "shape": "O1-C2-C3-C4 125°; C2-C3-C4-C5 -70°; O1-C2-C10-O11 -16°; C2-C10-O11-H21 18°; C2-C10-S12-H22 -55°; hydrogen bond O11-H···O1 2.02 Å", "energy_above_the_lowest_kj_per_mol": 0.00}
{"conformer": "2", "shape": "O1-C2-C3-C4 105°; C2-C3-C4-C5 -63°; O1-C2-C10-O11 -19°; C2-C10-O11-H21 20°; C2-C10-S12-H22 -55°; hydrogen bond O11-H···O1 2.04 Å", "energy_above_the_lowest_kj_per_mol": 0.07}
{"conformer": "3", "shape": "O1-C2-C3-C4 126°; C2-C3-C4-C5 105°; O1-C2-C10-O11 -11°; C2-C10-O11-H21 20°; C2-C10-S12-H22 170°; hydrogen bond O11-H···O1 2.04 Å", "energy_above_the_lowest_kj_per_mol": 3.77}